Reaction energies, computed (isolated molecules, 298.15 K, from a machine-learned potential, ±0.5 kcal/mol)

| reaction | type | ΔH (kcal/mol) |
| --- | --- | --- |
| carboxyoxirane (O=C(O)C1CO1) -> ethylene oxide (C1CO1) + carbon dioxide (O=C=O) | loss of carbon dioxide | -6.7 |
| carboxyoxirane (O=C(O)C1CO1) + chlorine (ClCl) -> O=C(O)C1(Cl)CO1 + hydrogen chloride (Cl) | chlorination of a saturated carbon | -26.6 |
| carboxyoxirane (O=C(O)C1CO1) + chlorine (ClCl) -> O=C(O)C1OC1Cl + hydrogen chloride (Cl) | chlorination of a saturated carbon | -29.3 |
| carboxyoxirane (O=C(O)C1CO1) + methanol (CO) -> methoxycarbonyloxirane (COC(=O)C1CO1) + water (O) | esterification with methanol | -5.2 |
| carboxyoxirane (O=C(O)C1CO1) + water (O) -> O=C(O)C(O)CO | opening of the epoxide with water | -26.0 |
| carboxyoxirane (O=C(O)C1CO1) + methane (C) -> methyloxirane (CC1CO1) + formic acid (O=CO) | exchange of groups with methane | 5.0 |
| carboxyoxirane (O=C(O)C1CO1) + methylamine (CN) -> CNC(=O)C1CO1 + water (O) | condensation of the acid with methylamine | -10.6 |
| C#CC(C)=N + methane (C) -> C#CC=N + ethane (CC) | exchange of groups with methane | 9.0 |
| C#CC(C)=N + hydrogen ([H][H]) -> C=CC(C)=N | hydrogenation of the C#C bond to C=C | -43.3 |
| C#CC(C)=N + hydrogen ([H][H]) -> C#CC(C)N | hydrogenation of the C=N bond | -20.1 |
| C#CC(C)=N + chlorine (ClCl) -> C#CC(=N)CCl + hydrogen chloride (Cl) | chlorination of a saturated carbon | -25.0 |
| C#CC(C)=N + methane (C) -> propyne (C#CC) + CC=N | exchange of groups with methane | 5.8 |